Heats of reaction (computed, gas phase, 298.15 K, ±0.6 kcal/mol)

| reaction | type | ΔH (kcal/mol) | Gibbs energy of reaction (kcal/mol) | log10 K |
| --- | --- | --- | --- | --- |
| COC(=O)CC(=O)N(C)C + O (water) ⇌ CN(C)C(=O)CC(=O)O + CO (methanol) | reverse of the esterification with methanol | 2.9 | 1.4 | -1.0 |
| CCC(=O)N(C)C + O=CO (formic acid) ⇌ CN(C)C(=O)CC(=O)O + C (methane) | reverse of the exchange of groups with methane | -9.9 | -7.6 | 5.6 |
| CN(CCl)C(=O)CC(=O)O + Cl (hydrogen chloride) ⇌ CN(C)C(=O)CC(=O)O + ClCl (chlorine) | reverse of the chlorination of a saturated carbon | 29.2 | 28.1 | -20.6 |
| CC(=O)N(C)C + O=C=O (carbon dioxide) ⇌ CN(C)C(=O)CC(=O)O | reverse of the loss of carbon dioxide | 6.7 | 17.7 | -13.0 |
| CNC(=O)CC(=O)N(C)C + O (water) ⇌ CN(C)C(=O)CC(=O)O + CN (methylamine) | reverse of the condensation of the acid with methylamine | 7.8 | 7.3 | -5.4 |
| CN(C)C(=O)C(Cl)C(=O)O + Cl (hydrogen chloride) ⇌ CN(C)C(=O)CC(=O)O + ClCl (chlorine) | reverse of the chlorination of a saturated carbon | 22.3 | 21.5 | -15.7 |
| CNC (dimethylamine) + O=C(O)CC(=O)O (malonic acid) ⇌ CN(C)C(=O)CC(=O)O + O (water) | reverse of the hydrolysis of the C(=O)-N bond | -9.5 | -8.8 | 6.4 |
| CCC(=O)O (propionic acid) + CN(C)C=O (N,N-dimethylformamide) ⇌ CN(C)C(=O)CC(=O)O + C (methane) | reverse of the exchange of groups with methane | -5.6 | -3.3 | 2.4 |
| C=[N+]=[N-] (diazomethane) + CC(=O)CF ⇌ [N-]=[N+]=CC(=O)CF + C (methane) | reverse of the exchange of groups with methane | -6.1 | -4.2 | 3.1 |
| [N-]=[N+]=CC(CF)=NO + O (water) ⇌ [N-]=[N+]=CC(=O)CF + NO (hydroxylamine) | reverse of the oxime formation | 12.5 | 10.9 | -8.0 |
| N#CC(O)(C=[N+]=[N-])CF ⇌ [N-]=[N+]=CC(=O)CF + C#N (hydrogen cyanide) | reverse of the addition of hydrogen cyanide to the carbonyl group | 4.2 | -6.8 | 5.0 |
| COC(O)(C=[N+]=[N-])CF ⇌ [N-]=[N+]=CC(=O)CF + CO (methanol) | reverse of the addition of methanol to the carbonyl group | 6.3 | -6.6 | 4.8 |
| CCF + [N-]=[N+]=CC=O ⇌ [N-]=[N+]=CC(=O)CF + C (methane) | reverse of the exchange of groups with methane | -2.0 | -0.3 | 0.2 |
| CN=C(C=[N+]=[N-])CF + O (water) ⇌ [N-]=[N+]=CC(=O)CF + CN (methylamine) | reverse of the imine formation with methylamine | 3.2 | 1.8 | -1.3 |
| [N-]=[N+]=CC(=O)C(F)Cl + Cl (hydrogen chloride) ⇌ [N-]=[N+]=CC(=O)CF + ClCl (chlorine) | reverse of the chlorination of a saturated carbon | 30.3 | 29.7 | -21.7 |
| [N-]=[N+]=CC(O)(O)CF ⇌ [N-]=[N+]=CC(=O)CF + O (water) | reverse of the hydration of the carbonyl group | 2.2 | -9.4 | 6.9 |